# Reaction energies (computed, gas phase, 298.15 K, from a machine-learned potential, ±3 kJ/mol)

reaction: type; reaction enthalpy (kJ/mol)
COP(=O)(OC)OC1CCCCC1 + O → COP(=O)(O)OC + OC1CCCCC1: hydrolysis of the phosphate; 13.8
COP(=O)(OC)OC1CCCCC1 + O → CO + COP(=O)(O)OC1CCCCC1: hydrolysis of the phosphate; 10.6
COP(=O)(OC)OC1CCCCC1 + ClCl → COP(=O)(OC)OC1CCCC(Cl)C1 + Cl: chlorination of a saturated carbon; -131.9
COP(=O)(OC)OC1CCCCC1 + ClCl → COP(=O)(OC)OC1CCC(Cl)CC1 + Cl: chlorination of a saturated carbon; -135.1